Electron affinities of radicals (computed, isolated molecules, 298.15 K, machine-learned potential, ±0.02 eV):

| radical | anion | electron affinity (eV) |
| --- | --- | --- |
| CC(=O)C(C)C[CH]C(=O)O | CC(=O)C(C)C[CH-]C(=O)O | 2.071 |
| c1cc([N]Cc2nncc3c4c(ccc23)CC4)ccn1 | c1cc([N-]Cc2nncc3c4c(ccc23)CC4)ccn1 | 2.505 |
| COP(=O)([CH]C(=O)OC[N+](=O)[O-])OC | COP(=O)([CH-]C(=O)OC[N+](=O)[O-])OC | 3.370 |
| CC(=O)C(C)CCC([O])=O | CC(=O)C(C)CCC(=O)[O-] | 3.680 |